## Calculated electron affinities of radicals (isolated molecules, 298.15 K, machine-learned potential, ±0.02 eV)

radical,anion,electron affinity (eV)
[CH2]C(=O)Oc1ccc(C(N)=O)cc1,[CH2-]C(=O)Oc1ccc(C(N)=O)cc1,2.448
CC(=O)Oc1ccc(C([NH])=O)cc1,CC(=O)Oc1ccc(C([NH-])=O)cc1,3.179
[CH2]C(=O)Oc1ccc(CC(=O)O)cc1,[CH2-]C(=O)Oc1ccc(CC(=O)O)cc1,2.418
CC(=O)Oc1ccc([CH]C(=O)O)cc1,CC(=O)Oc1ccc([CH-]C(=O)O)cc1,2.147
CC(=O)Oc1ccc(CC([O])=O)cc1,CC(=O)Oc1ccc(CC(=O)[O-])cc1,3.663
[CH2]C(=O)Oc1ccc(CCl)cc1,[CH2-]C(=O)Oc1ccc(CCl)cc1,2.340
[CH2]C(=O)Oc1ccc(CN)cc1,[CH2-]C(=O)Oc1ccc(CN)cc1,2.235
CC(=O)Oc1ccc(C[NH])cc1,CC(=O)Oc1ccc(C[NH-])cc1,1.168
[CH2]C(=O)Oc1ccc(CO)cc1,[CH2-]C(=O)Oc1ccc(CO)cc1,2.304
CC(=O)Oc1ccc(C[O])cc1,CC(=O)Oc1ccc(C[O-])cc1,2.313
[CH2]C(=O)Oc1ccc(Cc2ccccc2)cc1,[CH2-]C(=O)Oc1ccc(Cc2ccccc2)cc1,2.219
[CH2]C(=O)Oc1ccc(Cl)cc1,[CH2-]C(=O)Oc1ccc(Cl)cc1,2.355
[CH2]C(=O)Oc1ccc(S(C)(=O)=O)cc1,[CH2-]C(=O)Oc1ccc(S(C)(=O)=O)cc1,2.643
[CH2]S(=O)(=O)c1ccc(OC(C)=O)cc1,[CH2-]S(=O)(=O)c1ccc(OC(C)=O)cc1,2.460
[CH2]C(=O)Oc1ccc(S)cc1,[CH2-]C(=O)Oc1ccc(S)cc1,2.344
CC(=O)Oc1ccc([S])cc1,CC(=O)Oc1ccc([S-])cc1,2.514
[CH2]C(=O)c1ccc(-c2ccc(F)cc2)cc1,[CH2-]C(=O)c1ccc(-c2ccc(F)cc2)cc1,2.215
[CH2]C(=O)c1ccc(C(=O)O)cc1,[CH2-]C(=O)c1ccc(C(=O)O)cc1,2.357
CC(=O)c1ccc(C([O])=O)cc1,CC(=O)c1ccc(C(=O)[O-])cc1,3.867
[CH2]C(=O)c1ccc(C(=O)OO)cc1,[CH2-]C(=O)c1ccc(C(=O)OO)cc1,2.519
CC(=O)c1ccc(C(=O)O[O])cc1,CC(=O)c1ccc(C(=O)O[O-])cc1,2.610